Computed geometry (gas phase, Å, at the energy minimum)

29
C10H16O3
C 2.03 0.99 -1.14
C 0.13 -0.50 -1.92
O -2.28 0.40 -0.61
C -3.63 -1.18 0.97
H -0.18 -2.02 -0.41
C 0.65 -0.28 0.54
C -1.71 -0.59 -0.22
H 1.60 2.74 1.44
C 1.71 1.66 1.35
H 0.12 -0.80 2.61
C 0.12 0.04 1.92
H -4.27 -1.06 0.10
O -2.29 -1.50 0.58
O 1.00 1.04 2.44
H 1.98 1.91 -1.73
H 2.77 1.40 1.43
C -0.27 -0.94 -0.50
H -3.64 -0.26 1.55
H 1.54 -0.91 0.66
H -0.16 -1.26 -2.64
H 2.18 -1.11 -1.69
H -0.42 0.41 -2.17
C 1.63 -0.22 -2.01
H -3.96 -2.02 1.58
H 0.22 1.67 -0.19
C 1.11 1.10 0.07
H -0.90 0.45 1.87
H 3.06 0.88 -0.81
H 1.91 -0.04 -3.05

Structure: COC(=O)[C@H]1CCC[C@@H]2COC[C@H]21

29
C10H16O3
H -2.18 0.20 -0.28
C -1.27 -1.57 -1.11
C -0.16 0.02 0.47
C 1.98 1.01 -0.39
H -1.38 -0.17 -2.72
O -0.38 2.14 1.62
C -0.38 0.94 1.65
H -1.76 1.66 3.75
H -0.42 -1.58 -3.10
H -2.21 -2.03 -1.41
H -0.04 1.66 4.16
O 2.61 -0.25 -0.66
H 0.85 0.59 -2.77
H -0.02 1.71 -0.85
H -1.09 0.33 4.73
H -0.62 -2.38 -0.77
C 0.51 0.77 -0.67
C -1.50 -0.60 0.04
H -1.96 -1.10 0.89
C -0.65 -0.86 -2.31
H 2.46 -1.08 -2.55
C 1.85 -0.94 -1.65
O -0.62 0.23 2.77
C -0.89 1.03 3.93
H 2.20 1.27 0.65
C 0.61 -0.08 -1.94
H 2.39 1.79 -1.04
H 1.58 -1.92 -1.26
H 0.49 -0.79 0.81

Structure: COC(=O)[C@H]1CCC[C@@H]2COC[C@@H]21

35
C12H18O5
H 1.10 3.50 -0.43
H -0.48 -1.51 1.42
H 0.67 0.06 -2.98
O -1.76 -1.46 -1.60
H 1.48 1.60 1.01
C -0.81 -3.84 -1.10
O -1.77 1.89 1.33
C 0.25 -0.32 -0.91
H -0.18 -4.68 -0.81
C -0.63 -1.52 -1.19
H 2.85 -1.86 2.59
H -0.75 0.90 -2.39
C 0.47 1.74 0.62
H -1.11 -3.92 -2.14
H 1.26 -0.68 -0.73
O 0.99 -2.41 3.21
O -0.00 -2.67 -0.90
C -0.46 2.37 1.65
H 1.14 2.49 -2.71
H -1.69 -3.80 -0.48
H -0.47 3.46 1.59
C 0.52 2.60 -0.65
H -2.05 1.09 -0.56
H -0.36 -0.12 2.50
H -0.20 2.08 2.67
C -0.21 0.38 0.39
O 1.43 -0.78 1.71
H -2.33 -0.01 0.79
C 0.27 0.61 -2.12
C 0.02 -0.55 1.57
C 1.76 -1.75 2.57
C 1.11 1.85 -1.83
H 2.14 1.55 -1.61
H -0.49 2.93 -0.90
C -1.69 0.79 0.43

Structure: COC(=O)[C@H]1CCC[C@H]2COC[C@]21COC=O